**Bonds broken and formed, calculated (gas phase, 298.15 K, bond dissociation enthalpies in kcal/mol, from a machine-learned potential, ±0.5 kcal/mol)**

Cc1cocc1[N+](=O)[O-] + N -> CN + O=[N+]([O-])c1ccoc1: ΔH 14.3 kcal/mol
  broken: C-C in Cc1cocc1[N+](=O)[O-] 114.0, N-H in N 107.2
  formed: C-N in CN 84.2, C-H in O=[N+]([O-])c1ccoc1 122.7

NCc1cnccc1S + C -> Cc1ccncc1CN + S: ΔH 0.4 kcal/mol
  broken: C-S in NCc1cnccc1S 90.1, C-H in C 104.7
  formed: C-C in Cc1ccncc1CN 103.5, S-H in S 90.9